Calculated conformers of Cc1ccc2c(CN)c[nH]c2c1 (gas phase, atoms numbered as in the SMILES, hydrogens last, machine-learned potential, ±0.4 kJ/mol)

conformer: shape | relative energy (kJ/mol)
- 1: C5-C6-C7-N8 -69°; C6-C7-N8-H20 60° | 0.0
- 2: C5-C6-C7-N8 -55°; C6-C7-N8-H20 -58° | 0.8